## Electron affinities of radicals, calculated (isolated molecules, 298.15 K, from a machine-learned potential, ±2 kJ/mol)

radical	anion	electron affinity (kJ/mol)
C=Cc1cccc([NH])c1	C=Cc1cccc([NH-])c1	167.7